Calculated geometry and vibrations (gas phase, Å, at the energy minimum):

CS(=O)(=O)C[C@](N)(O)S(C)(=O)=O, C4H11NO5S2:

23
C4H11NO5S2
C 0.358 1.695 2.603
S -0.349 0.113 2.292
O -1.600 0.037 2.983
O 0.658 -0.886 2.528
C -0.754 0.099 0.549
C 0.417 -0.071 -0.401
N 1.015 -1.362 -0.305
O 1.272 1.036 -0.232
S -0.175 0.104 -2.136
C -0.993 -1.406 -2.536
O 1.049 0.182 -2.894
O -1.130 1.169 -2.203
H 0.586 1.696 3.666
H 1.255 1.808 2.004
H -0.377 2.461 2.372
H -1.441 -0.742 0.467
H -1.287 1.021 0.327
H 1.848 -1.410 -0.877
H 1.249 -1.562 0.661
H 1.875 1.057 -0.986
H -1.836 -1.539 -1.865
H -0.294 -2.230 -2.462
H -1.346 -1.269 -3.556

Harmonic vibrations (cm^-1): 42, 63, 114, 119, 173, 194, 196, 231, 242, 271, 284, 318, 325, 352, 367, 411, 418, 469, 473, 507, 519, 528, 567, 705, 740, 787, 801, 857, 882, 945, 975, 984, 985, 992, 1082, 1149, 1177, 1208, 1224, 1280, 1309, 1354, 1357, 1366, 1374, 1430, 1452, 1456, 1458, 1461, 1468, 1657, 3068, 3069, 3082, 3150, 3167, 3170, 3199, 3203, 3484, 3584, 3740
Zero-point energy: 110.1 kcal/mol
Entropy at 298.15 K (vibrations below 60 cm^-1 counted as 60): 480.6 J/(mol K)
Rotational constants (GHz): 1.517, 0.439, 0.436

C[S@](=O)[C@@](C)(N)O, C3H9NO2S:

16
C3H9NO2S
C -1.348 -0.239 -1.701
S -0.075 -1.126 -0.802
O -0.802 -2.127 0.041
C 0.327 0.199 0.453
C 1.580 -0.266 1.165
N 0.541 1.439 -0.220
O -0.779 0.243 1.308
H -0.892 0.550 -2.294
H -1.818 -0.973 -2.349
H -2.072 0.150 -0.988
H 1.787 0.419 1.987
H 1.424 -1.261 1.575
H 2.428 -0.287 0.482
H -0.340 1.915 -0.359
H 1.138 2.041 0.329
H -1.099 -0.676 1.371

Harmonic vibrations (cm^-1): 98, 205, 231, 239, 274, 283, 298, 335, 364, 394, 489, 528, 599, 630, 709, 825, 894, 948, 965, 1004, 1046, 1064, 1151, 1229, 1322, 1338, 1412, 1423, 1467, 1473, 1499, 1501, 1666, 3046, 3050, 3131, 3143, 3159, 3166, 3517, 3579, 3605
Zero-point energy: 81.9 kcal/mol
Entropy at 298.15 K (vibrations below 60 cm^-1 counted as 60): 371.4 J/(mol K)
Rotational constants (GHz): 3.040, 2.017, 1.685